# Dissociation curves, calculated (isolated molecules, molecules kept rigid in the shapes that they have in contact, zero with the same shapes far apart, ±0.1 kcal/mol)

## [O-][N+]#CCl and acetaldehyde, CC=O, Cl···O

distance (Å): energy (kcal/mol)
3.09: -2.8
3.29: -4.5
3.49: -4.8
3.69: -4.6
3.89: -4.1
4.19: -3.3
4.49: -2.6
4.99: -1.6
5.49: -1.0
6.49: -0.4
7.49: -0.2
9.49: 0.0

## CC=C=CSC and fluoromethane, CF, S···C

3.41: -1.8
3.61: -3.2
3.81: -3.5
4.01: -3.3
4.21: -2.9
4.51: -2.4
4.81: -1.9
5.31: -1.2
5.81: -0.8
6.81: -0.4
7.81: -0.2
9.81: -0.1

## methanol, CO and methyl formate, COC=O, H···O

1.54: -2.3
1.74: -5.8
1.94: -6.6
2.14: -6.2
2.34: -5.4
2.64: -4.1
2.94: -3.1
3.44: -1.9
3.94: -1.2
4.94: -0.5
5.94: -0.3
7.94: -0.1

## CCC(Cl)=C=O and c1cnc[nH]1, C···N

2.64: -3.8
2.84: -5.7
3.04: -6.1
3.24: -5.8
3.44: -5.3
3.74: -4.3
4.04: -3.5
4.54: -2.4
5.04: -1.6
6.04: -0.8
7.04: -0.5
9.04: -0.2

## CN(C)[C@@H]1CO1 and phenol, Oc1ccccc1, O···H

1.43: -2.6
1.63: -8.1
1.83: -9.3
2.03: -8.7
2.23: -7.5
2.53: -5.6
2.83: -4.1
3.33: -2.5
3.83: -1.5
4.83: -0.7
5.83: -0.3
7.83: -0.1

## CC(O)O and hydrogen sulfide, S, H···S

2.18: -2.4
2.38: -4.4
2.58: -4.8
2.78: -4.6
2.98: -4.0
3.28: -3.1
3.58: -2.3
4.08: -1.4
4.58: -0.8
5.58: -0.3
6.58: -0.1
8.58: 0.0